**Computed enthalpies of homolysis (gas phase, 298.15 K, machine-learned potential, ±0.6 kcal/mol)**

COc1cc(CO)cc(C(=O)Nc2ncnn2C(C)(C)C)c1:

| bond | radicals formed | enthalpy of homolysis (kcal/mol) |
| --- | --- | --- |
| C-O | methyl radical, [CH3] + CC(C)(C)n1ncnc1NC(=O)c1cc([O])cc(CO)c1 | 67.2 |
| C-O | methoxy radical, C[O] + CC(C)(C)n1ncnc1NC(=O)c1c[c]cc(CO)c1 | 103.0 |
| C-C | COc1c[c]cc(C(=O)Nc2ncnn2C(C)(C)C)c1 + [CH2]O | 99.7 |
| C-O | [CH2]c1cc(OC)cc(C(=O)Nc2ncnn2C(C)(C)C)c1 + hydroxyl radical, [OH] | 82.0 |
| C-C | COc1c[c]cc(CO)c1 + CC(C)(C)n1ncnc1N[C]=O | 104.0 |
| C-N | COc1cc([C]=O)cc(CO)c1 + CC(C)(C)n1ncnc1[NH] | 78.0 |
| C-N | COc1cc(CO)cc(C([NH])=O)c1 + CC(C)(C)n1[c]ncn1 | 111.7 |
| C-N | COc1cc(CO)cc(C(=O)NC2=NC=N[N]2)c1 + tert-butyl radical, C[C](C)C | 85.7 |
| C-C | COc1cc(CO)cc(C(=O)Nc2ncnn2[C](C)C)c1 + methyl radical, [CH3] | 83.6 |
| C-H | [CH2]Oc1cc(CO)cc(C(=O)Nc2ncnn2C(C)(C)C)c1 + hydrogen atom, [H] | 98.4 |
| C-H | COc1[c]c(CO)cc(C(=O)Nc2ncnn2C(C)(C)C)c1 + hydrogen atom, [H] | 114.9 |
| C-H | COc1cc([CH]O)cc(C(=O)Nc2ncnn2C(C)(C)C)c1 + hydrogen atom, [H] | 83.0 |
| O-H | COc1cc(C[O])cc(C(=O)Nc2ncnn2C(C)(C)C)c1 + hydrogen atom, [H] | 105.0 |
| C-H | COc1cc(CO)[c]c(C(=O)Nc2ncnn2C(C)(C)C)c1 + hydrogen atom, [H] | 112.9 |
| N-H | COc1cc(CO)cc(C(=O)[N]c2ncnn2C(C)(C)C)c1 + hydrogen atom, [H] | 92.1 |
| C-H | COc1cc(CO)cc(C(=O)Nc2n[c]nn2C(C)(C)C)c1 + hydrogen atom, [H] | 117.9 |
| C-H | [CH2]C(C)(C)n1ncnc1NC(=O)c1cc(CO)cc(OC)c1 + hydrogen atom, [H] | 101.8 |
| C-H | COc1[c]c(C(=O)Nc2ncnn2C(C)(C)C)cc(CO)c1 + hydrogen atom, [H] | 114.4 |

OC1CCC(c2ccncc2)CC1:

| bond | radicals formed | enthalpy of homolysis (kcal/mol) |
| --- | --- | --- |
| C-O | hydroxyl radical, [OH] + [CH]1CCC(c2ccncc2)CC1 | 95.9 |
| C-C | OC1CC[CH]CC1 + [c]1ccncc1 | 102.1 |
| O-H | [O]C1CCC(c2ccncc2)CC1 + hydrogen atom, [H] | 105.9 |
| C-H | O[C]1CCC(c2ccncc2)CC1 + hydrogen atom, [H] | 94.1 |
| C-H | OC1[CH]CC(c2ccncc2)CC1 + hydrogen atom, [H] | 99.7 |
| C-H | OC1C[CH]C(c2ccncc2)CC1 + hydrogen atom, [H] | 99.0 |
| C-H | OC1CC[C](c2ccncc2)CC1 + hydrogen atom, [H] | 88.4 |
| C-H | OC1CCC(c2[c]cncc2)CC1 + hydrogen atom, [H] | 112.4 |
| C-H | OC1CCC(c2c[c]ncc2)CC1 + hydrogen atom, [H] | 107.1 |

CP(COC(F)F)c1nnc(F)[nH]1:

| bond | radicals formed | enthalpy of homolysis (kcal/mol) |
| --- | --- | --- |
| C-P | methyl radical, [CH3] + Fc1nnc([P]COC(F)F)[nH]1 | 72.9 |
| C-P | C[P]c1nnc(F)[nH]1 + [CH2]OC(F)F | 67.2 |
| C-O | [CH2]P(C)c1nnc(F)[nH]1 + [O]C(F)F | 87.6 |
| C-O | CP(C[O])c1nnc(F)[nH]1 + F[CH]F | 91.5 |
| C-F | CP(CO[CH]F)c1nnc(F)[nH]1 + fluorine atom, [F] | 124.7 |
| C-P | C[P]COC(F)F + Fc1nn[c][nH]1 | 94.7 |
| C-F | CP(COC(F)F)c1nn[c][nH]1 + fluorine atom, [F] | 128.6 |
| C-H | [CH2]P(COC(F)F)c1nnc(F)[nH]1 + hydrogen atom, [H] | 99.2 |
| C-H | CP([CH]OC(F)F)c1nnc(F)[nH]1 + hydrogen atom, [H] | 95.9 |
| C-H | CP(CO[C](F)F)c1nnc(F)[nH]1 + hydrogen atom, [H] | 103.4 |
| N-H | CP(COC(F)F)C1=NN=C(F)[N]1 + hydrogen atom, [H] | 92.7 |

CSc1cscc1C#N:

| bond | radicals formed | enthalpy of homolysis (kcal/mol) |
| --- | --- | --- |
| C-S | methyl radical, [CH3] + N#Cc1cscc1[S] | 67.6 |
| C-S | C[S] + N#Cc1[c]csc1 | 90.3 |
| C-C | CSc1[c]csc1 + [C]#N | 136.7 |
| C-H | [CH2]Sc1cscc1C#N + hydrogen atom, [H] | 95.6 |
| C-H | CSc1[c]scc1C#N + hydrogen atom, [H] | 119.2 |
| C-H | CSc1cs[c]c1C#N + hydrogen atom, [H] | 118.6 |